Geometry (calculated, isolated molecules, Å, at the energy minimum):

27
C11H14O2
C -0.3591 3.6479 0.5677
H -1.3477 -0.7296 0.2534
C -1.4839 1.6356 -0.9735
H -0.2105 -2.3449 2.1485
H 2.0128 -4.0413 -0.8657
H 1.5432 -0.0464 -0.3882
H 0.0730 4.4298 1.1767
H 0.3962 -4.6481 -1.2893
H 0.4539 2.0525 1.7639
C 1.0753 -1.9835 0.4745
H 1.3245 -1.5809 2.6306
C 0.5490 -1.6109 1.8692
O 0.3898 -3.1523 0.0623
H -1.3041 5.0142 -0.7935
O -0.0164 -0.3103 1.7756
H 0.9596 -3.0979 -1.9404
C -0.4353 -0.1454 0.4291
C -1.1339 3.9780 -0.5385
H 2.1511 -2.1815 0.4772
C -1.6974 2.9669 -1.3101
C -0.6995 1.3000 0.1290
H -2.3082 3.2144 -2.1669
H -1.9329 0.8500 -1.5687
C 0.9759 -3.7568 -1.0683
C 0.7167 -0.7574 -0.3666
C -0.1390 2.3148 0.9002
H 0.4470 -1.0168 -1.3884

Structure: CO[C@@H]1CO[C@@H](c2ccccc2)C1

19
C6H9NO3
C -0.0769 -0.1475 -1.3492
C 1.5903 0.2381 0.2372
H -0.9821 2.5121 0.0198
H -2.6879 2.3648 -0.4911
O -1.3623 0.4085 -1.3548
H 2.5546 -0.1504 -0.0982
H -0.8925 -1.8932 -0.3438
H 0.7382 -2.1085 -1.0060
H -0.0477 -0.4931 1.4400
C 0.7167 -0.8962 0.7804
N 2.1143 -2.7046 2.0497
C 0.0668 -1.4121 -0.5056
H -2.2520 2.1167 1.2185
O 0.8691 0.7753 -0.8630
C 1.4880 -1.9047 1.4973
H 1.7565 1.0312 0.9619
H 0.0885 -0.3220 -2.4134
C -1.9234 1.9925 0.1885
O -1.7582 0.5931 0.0318

Structure: COO[C@@H]1C[C@@H](C#N)CO1

22
C6H12O4
C 0.8334 -0.3971 -1.2725
H 0.7582 -0.9712 2.8679
O 1.0018 0.9885 2.2427
O -0.0907 0.8334 1.3061
H 0.6798 2.4148 0.2699
H 1.9447 -0.7224 1.5502
O -1.2906 -1.5894 0.3476
H 0.9485 -1.3164 -0.6971
H 1.4139 -0.4694 -2.1885
H -0.8221 2.0708 -1.5867
C 0.3287 1.4051 0.0749
H -1.0931 -0.8054 0.8725
C -0.6560 -0.1019 -1.5220
C 1.5249 -0.3101 2.4655
H 2.3085 -0.1611 3.2052
H -1.8095 1.3451 -0.3166
C -0.8648 1.2691 -0.8530
H -2.6102 -0.8718 -1.0798
H -1.4507 -2.0983 -1.5867
H -0.8543 -0.0201 -2.5905
O 1.3691 0.7068 -0.5277
C -1.5696 -1.1990 -0.9817

Structure: COO[C@@H]1C[C@H](CO)CO1

19
C5H10O4
O 0.7017 0.5959 -0.4434
H 1.3007 1.7899 1.1096
O 2.5819 -0.4261 1.5284
O -1.5032 -0.2055 -2.0200
H -2.3863 1.3827 -2.8309
C -2.1276 1.0498 -1.8276
C 0.4691 -1.4125 0.7772
H 2.8289 -0.2378 0.6182
H 0.6280 -1.1556 -1.4424
H 0.9247 -0.3944 2.6678
C 1.1709 -0.3360 1.6111
H -3.0323 0.9412 -1.2305
H -1.4429 1.7567 -1.3619
O -1.2167 -0.7185 -0.6924
H 1.0982 -2.2899 0.6589
H -0.4743 -1.7138 1.2303
C 0.1839 -0.7108 -0.5559
C 0.6595 0.9289 0.9468
H -0.3642 1.1557 1.2570

Structure: COO[C@@H]1C[C@@H](O)CO1

19
C5H10O4
O 0.6834 -1.0975 -0.5136
H 2.3875 -0.0807 0.0010
H 0.1537 0.5874 -2.4228
H -1.5374 0.8586 -2.9404
O -1.2152 0.8995 -0.9004
H 2.0515 -1.5334 0.9790
H -1.3802 0.0755 1.6591
C -0.7641 1.1369 -2.2278
C -0.5362 -0.5710 1.4362
C -0.6157 -1.1472 0.0196
C 1.6091 -0.6629 0.4863
H 1.2528 0.1589 2.4608
C 0.8004 0.1675 1.4717
H -0.5256 -1.3929 2.1512
H -1.0000 -2.1698 -0.0040
H 0.0592 1.5553 0.3672
O 0.6968 1.5212 1.0904
H -0.5894 2.2106 -2.2697
O -1.5305 -0.5162 -0.8439

Structure: COO[C@@H]1C[C@H](O)CO1

33
C9H19O4P
H -1.1323 -3.3341 2.1910
H -1.2582 4.1974 0.3269
C 1.2625 2.4020 -2.9323
C 0.4941 -1.9769 1.7591
O -1.8244 2.4874 -0.7088
H -0.3391 -2.6887 3.6275
H -1.4443 -1.6739 2.7029
C -1.9551 3.8924 -0.4507
H 1.9365 2.7401 -2.1492
C -0.6745 -2.4403 2.6207
O 0.6600 2.2318 -0.0076
H -1.5575 -0.0306 -1.8084
C 1.5944 -3.0323 1.7458
C 1.1277 -1.1010 -0.5625
H -1.7661 4.4541 -1.3628
H 1.2316 -3.9551 1.2880
O 0.4347 -0.4777 -1.6423
C -0.7456 0.1301 -1.0994
O -0.0901 2.3974 -2.4486
H -2.0296 -0.8820 0.3507
P -0.3863 1.8966 -0.9763
H 1.2863 3.0872 -3.7733
H 2.4681 -2.6997 1.1861
H 1.9175 -3.2676 2.7597
H 1.5359 1.3999 -3.2523
C 0.0345 -1.6471 0.3438
H -0.8292 0.1909 1.0761
H -0.3754 -2.5509 -0.1187
C -1.0076 -0.5217 0.2692
H -2.9759 4.0521 -0.1223
H 1.7720 -1.8614 -0.9964
H 1.7346 -0.3628 -0.0263
H 0.9007 -1.0557 2.1907

Structure: COP(=O)(OC)[C@@H]1C[C@H](C(C)C)CO1